## Computed effects of one substituent (isolated molecules, 298.15 K, ±0.4 kcal/mol)

### Bond dissociation enthalpy

substituent: molecule; product; bond dissociation enthalpy (kcal/mol)
H: [SiH3]c1ccccc1 (silylbenzene); [SiH3]c1[c]cccc1 + [H]; 111.3
acetamido: CC(=O)Nc1ccc([SiH3])cc1; CC(=O)Nc1c[c]c([SiH3])cc1 + [H]; 111.2
4-pyridyl: [SiH3]c1ccc(-c2ccncc2)cc1; [SiH3]c1[c]cc(-c2ccncc2)cc1 + [H]; 111.6
tert-butyl: CC(C)(C)c1ccc([SiH3])cc1; CC(C)(C)c1c[c]c([SiH3])cc1 + [H]; 110.9
4-methoxyphenyl: COc1ccc(-c2ccc([SiH3])cc2)cc1; COc1ccc(-c2c[c]c([SiH3])cc2)cc1 + [H]; 111.1
methoxymethyl: COCc1ccc([SiH3])cc1; COCc1c[c]c([SiH3])cc1 + [H]; 111.1
methylsulfonyl: CS(=O)(=O)c1ccc([SiH3])cc1; CS(=O)(=O)c1c[c]c([SiH3])cc1 + [H]; 111.7

substituent: molecule; product; bond dissociation enthalpy (kcal/mol)
chloro: O=C(O)COCCl; O=C(O)[CH]OCCl + [H]; 91.0
dimethylamino: CN(C)COCC(=O)O; CN(C)CO[CH]C(=O)O + [H]; 88.4
cyano: N#CCOCC(=O)O; N#CCO[CH]C(=O)O + [H]; 90.4
acetamido: CC(=O)NCOCC(=O)O; CC(=O)NCO[CH]C(=O)O + [H]; 89.7
aminomethyl: NCCOCC(=O)O; NCCO[CH]C(=O)O + [H]; 89.4
nitro: O=C(O)COC[N+](=O)[O-]; O=C(O)[CH]OC[N+](=O)[O-] + [H]; 90.6
fluoro: O=C(O)COCF; O=C(O)[CH]OCF + [H]; 90.9
methylsulfonyl: CS(=O)(=O)COCC(=O)O; CS(=O)(=O)CO[CH]C(=O)O + [H]; 91.0
methoxymethyl: COCCOCC(=O)O; COCCO[CH]C(=O)O + [H]; 90.2
tert-butyl: CC(C)(C)COCC(=O)O; CC(C)(C)CO[CH]C(=O)O + [H]; 87.1
carboxy: O=C(O)COCC(=O)O; O=C(O)[CH]OCC(=O)O + [H]; 87.9
hydroxy: O=C(O)COCO; O=C(O)[CH]OCO + [H]; 89.3
ethyl: CCCOCC(=O)O; CCCO[CH]C(=O)O + [H]; 87.1
isopropyl: CC(C)COCC(=O)O; CC(C)CO[CH]C(=O)O + [H]; 87.1
propargyl: C#CCCOCC(=O)O; C#CCCO[CH]C(=O)O + [H]; 88.2
formyl: O=CCOCC(=O)O; O=CCO[CH]C(=O)O + [H]; 87.2
mercapto: O=C(O)COCS; O=C(O)[CH]OCS + [H]; 88.8
acetoxy: CC(=O)OCOCC(=O)O; CC(=O)OCO[CH]C(=O)O + [H]; 91.9
hydroxymethyl: O=C(O)COCCO; O=C(O)[CH]OCCO + [H]; 88.1
methylthio: CSCOCC(=O)O; CSCO[CH]C(=O)O + [H]; 89.0
benzyl: O=C(O)COCCc1ccccc1; O=C(O)[CH]OCCc1ccccc1 + [H]; 88.4
methyl: CCOCC(=O)O; CCO[CH]C(=O)O + [H]; 87.3
amino: NCOCC(=O)O; NCO[CH]C(=O)O + [H]; 87.3
methoxycarbonyl: COC(=O)COCC(=O)O; COC(=O)CO[CH]C(=O)O + [H]; 88.4
bromo: O=C(O)COCBr; O=C(O)[CH]OCBr + [H]; 91.2
phenyl: O=C(O)COCc1ccccc1; O=C(O)[CH]OCc1ccccc1 + [H]; 88.3
ethynyl: C#CCOCC(=O)O; C#CCO[CH]C(=O)O + [H]; 89.3
H: COCC(=O)O; CO[CH]C(=O)O + [H]; 87.4
carbamoyl: NC(=O)COCC(=O)O; NC(=O)CO[CH]C(=O)O + [H]; 88.5
acetyl: CC(=O)COCC(=O)O; CC(=O)CO[CH]C(=O)O + [H]; 86.7
methoxy: COCOCC(=O)O; COCO[CH]C(=O)O + [H]; 90.1
vinyl: C=CCOCC(=O)O; C=CCO[CH]C(=O)O + [H]; 87.7
trifluoromethyl: O=C(O)COCC(F)(F)F; O=C(O)[CH]OCC(F)(F)F + [H]; 90.5
cyclopropyl: O=C(O)COCC1CC1; O=C(O)[CH]OCC1CC1 + [H]; 87.8

### Deprotonation enthalpy

substituent: molecule; product; deprotonation enthalpy (kcal/mol)
phenyl: O=C(NCc1ccccc1)c1cccc(F)c1; O=C([N-]Cc1ccccc1)c1cccc(F)c1; 345.5
chloro: O=C(NCCl)c1cccc(F)c1; O=C([N-]CCl)c1cccc(F)c1; 338.7
methylthio: CSCNC(=O)c1cccc(F)c1; CSC[N-]C(=O)c1cccc(F)c1; 343.3
benzyl: O=C(NCCc1ccccc1)c1cccc(F)c1; O=C([N-]CCc1ccccc1)c1cccc(F)c1; 347.1
trifluoromethyl: O=C(NCC(F)(F)F)c1cccc(F)c1; O=C([N-]CC(F)(F)F)c1cccc(F)c1; 337.8
amino: NCNC(=O)c1cccc(F)c1; NC[N-]C(=O)c1cccc(F)c1; 346.4
isopropyl: CC(C)CNC(=O)c1cccc(F)c1; CC(C)C[N-]C(=O)c1cccc(F)c1; 348.4
acetyl: CC(=O)CNC(=O)c1cccc(F)c1; CC(=O)C[N-]C(=O)c1cccc(F)c1; 342.4
methoxy: COCNC(=O)c1cccc(F)c1; COC[N-]C(=O)c1cccc(F)c1; 345.9
cyano: N#CCNC(=O)c1cccc(F)c1; N#CC[N-]C(=O)c1cccc(F)c1; 333.9
ethynyl: C#CCNC(=O)c1cccc(F)c1; C#CC[N-]C(=O)c1cccc(F)c1; 343.9
methyl: CCNC(=O)c1cccc(F)c1; CC[N-]C(=O)c1cccc(F)c1; 349.8
aminomethyl: NCCNC(=O)c1cccc(F)c1; NCC[N-]C(=O)c1cccc(F)c1; 347.0
formyl: O=CCNC(=O)c1cccc(F)c1; O=CC[N-]C(=O)c1cccc(F)c1; 341.9
nitro: O=C(NC[N+](=O)[O-])c1cccc(F)c1; O=C([N-]C[N+](=O)[O-])c1cccc(F)c1; 334.9
vinyl: C=CCNC(=O)c1cccc(F)c1; C=CC[N-]C(=O)c1cccc(F)c1; 347.1
dimethylamino: CN(C)CNC(=O)c1cccc(F)c1; CN(C)C[N-]C(=O)c1cccc(F)c1; 347.1
tert-butyl: CC(C)(C)CNC(=O)c1cccc(F)c1; CC(C)(C)C[N-]C(=O)c1cccc(F)c1; 347.6
carboxy: O=C(O)CNC(=O)c1cccc(F)c1; O=C(O)C[N-]C(=O)c1cccc(F)c1; 330.7
fluoro: O=C(NCF)c1cccc(F)c1; O=C([N-]CF)c1cccc(F)c1; 342.2
acetamido: CC(=O)NCNC(=O)c1cccc(F)c1; CC(=O)NC[N-]C(=O)c1cccc(F)c1; 341.3
ethyl: CCCNC(=O)c1cccc(F)c1; CCC[N-]C(=O)c1cccc(F)c1; 348.9
mercapto: O=C(NCS)c1cccc(F)c1; O=C([N-]CS)c1cccc(F)c1; 341.4
hydroxymethyl: O=C(NCCO)c1cccc(F)c1; O=C([N-]CCO)c1cccc(F)c1; 340.7
methylsulfonyl: CS(=O)(=O)CNC(=O)c1cccc(F)c1; CS(=O)(=O)C[N-]C(=O)c1cccc(F)c1; 333.2
acetoxy: CC(=O)OCNC(=O)c1cccc(F)c1; CC(=O)OC[N-]C(=O)c1cccc(F)c1; 344.5
hydroxy: O=C(NCO)c1cccc(F)c1; O=C([N-]CO)c1cccc(F)c1; 343.1
methoxycarbonyl: COC(=O)CNC(=O)c1cccc(F)c1; COC(=O)C[N-]C(=O)c1cccc(F)c1; 345.9
H: CNC(=O)c1cccc(F)c1; C[N-]C(=O)c1cccc(F)c1; 350.1
carbamoyl: NC(=O)CNC(=O)c1cccc(F)c1; NC(=O)C[N-]C(=O)c1cccc(F)c1; 337.5
cyclopropyl: O=C(NCC1CC1)c1cccc(F)c1; O=C([N-]CC1CC1)c1cccc(F)c1; 347.6